## Deprotonation enthalpies (calculated, isolated molecules, 298.15 K, from a machine-learned potential, ±0.4 kcal/mol)

### cyanooxirane (N#CC1CO1)

ion formed   atom  deprotonation enthalpy (kcal/mol)
N#C[C-]1CO1  C     372.1

### carbamoyloxirane (NC(=O)C1CO1)

ion formed       atom  deprotonation enthalpy (kcal/mol)
[NH-]C(=O)C1CO1  N     359.1
NC(=O)[C-]1CO1   C     384.1

### aminomethyloxirane (NCC1CO1)

ion formed   atom  deprotonation enthalpy (kcal/mol)
[NH-]CC1CO1  N     391.6

### dihydroxyboryloxirane (OB(O)C1CO1)

ion formed     atom  deprotonation enthalpy (kcal/mol)
[O-]B(O)C1CO1  O     356.3